**Bonds broken and formed, computed (isolated molecules, 298.15 K, bond dissociation enthalpies in kcal/mol, machine-learned potential, ±0.5 kcal/mol)**

CC(C)(C)CC#CCF + [H][H] → CC#CCC(C)(C)C + F; broken C-F in CC(C)(C)CC#CCF 97.9, H-H in [H][H] 104.1; formed C-H in CC#CCC(C)(C)C 90.6, F-H in F 136.3; ΔH 202.0 - 226.9 = -24.9 kcal/mol

CSc1cccc2ccc(CN)cc12 + N → NCN + CSc1cccc2ccccc12; broken C-C in CSc1cccc2ccc(CN)cc12 95.8, N-H in N 107.2; formed C-N in NCN 81.9, C-H in CSc1cccc2ccccc12 112.6; ΔH 203.0 - 194.5 = 8.5 kcal/mol